Isomers, computed (gas phase, 298.15 K):

C8H11NS (±0.2 kcal/mol)

| isomer | enthalpy above the lowest of these (kcal/mol) |
| --- | --- |
| C=C[C@H](CC#N)S/C=C\C | 0.0 |
| C=C[C@H](CC#N)S/C=C/C | 0.0 |

C15H18F3N3 (±0.3 kcal/mol)

| isomer | enthalpy above the lowest of these (kcal/mol) |
| --- | --- |
| FC(F)(F)[C@H]1CC[C@H](/C=N/c2ccccn2)[C@H]2CNC[C@@H]21 | 0.0 |
| FC(F)(F)[C@H]1CC[C@H](/C=N/c2ccccn2)[C@@H]2CNC[C@@H]21 | 1.2 |
| FC(F)(F)[C@H]1CC[C@H](/C=N\c2ccccn2)[C@H]2CNC[C@@H]21 | 2.3 |
| FC(F)(F)[C@H]1CC[C@H](/C=N\c2ccccn2)[C@H]2CNC[C@H]21 | 5.7 |

C9H13NO (±0.2 kcal/mol)

| isomer | enthalpy above the lowest of these (kcal/mol) |
| --- | --- |
| CC[C@H]1CC[C@H](CC#N)C1=O | 0.0 |
| CC[C@H]1CC[C@@H](CC#N)C1=O | 0.7 |

C3H8N2O (±0.16 kcal/mol)

| isomer | enthalpy above the lowest of these (kcal/mol) |
| --- | --- |
| NCC/C=N/O | 0.0 |
| NCC/C=N\O | 0.4 |

C11H10FNO3 (±0.7 kcal/mol)

| isomer | enthalpy above the lowest of these (kcal/mol) |
| --- | --- |
| N#CCCOC(=O)OCc1ccc(F)cc1 | 0.0 |
| CC(=O)CC(=O)O/N=C/c1ccc(F)cc1 | 30.8 |
| O=C(C[C@H]1CO1)O/N=C/c1ccc(F)cc1 | 60.2 |

C11H20N2S2 (±0.7 kcal/mol)

| isomer | enthalpy above the lowest of these (kcal/mol) |
| --- | --- |
| C1CC[C@H]2SC[C@@H]3NCNC[C@H]3[C@H]2SC1 | 0.0 |
| CS[C@]1(S)CCC[C@H]1/N=C/[C@@H]1CCNC1 | 10.3 |

C11H17NS (±0.6 kcal/mol)

| isomer | enthalpy above the lowest of these (kcal/mol) |
| --- | --- |
| CSC[C@H](CN)c1ccc(C)cc1 | 0.0 |
| CSC[C@H](N)CCc1ccccc1 | 0.3 |
| CSc1cccc(NCC(C)C)c1 | 0.4 |
| C/N=C(\Cc1cccs1)C(C)(C)C | 13.2 |
| C#C[C@]12NCCC[C@@H]1CCCCS2 | 42.0 |

C7H13N3OS (±0.2 kcal/mol)

| isomer | enthalpy above the lowest of these (kcal/mol) |
| --- | --- |
| N/C(=N\O)[C@]12CCS[C@H]1CCN2 | 0.0 |
| N/C(=N/O)[C@]12CCS[C@H]1CCN2 | 6.0 |
| N/C(=N\O)[C@]12CCS[C@@H]1CCN2 | 13.0 |
| N/C(=N/O)[C@]12CCS[C@@H]1CCN2 | 17.9 |